Calculated geometry (gas phase, Å, at the energy minimum)

15
C4H5N3O3
N 1.7679 2.7324 -1.5642
O -0.3641 1.5503 -0.7207
C -0.5457 -0.8708 1.0786
C -1.8625 -1.3914 1.5573
H 1.6724 -0.7682 -0.1810
C 0.6402 0.9319 -0.9432
O -0.3707 -1.1374 -0.2408
C 0.7950 -0.5642 -0.7920
N 1.7777 3.8424 -1.7257
O 0.2716 -0.2852 1.7357
H -2.0127 -2.4124 1.2163
H -1.9001 -1.3375 2.6389
H 0.9271 -1.0075 -1.7761
H -2.6522 -0.7755 1.1302
N 1.8562 1.4931 -1.4133

Structure: CC(=O)OCC(=O)N=[N+]=[N-]

26
C10H13NO2
H 0.0872 1.7394 0.9898
C -0.6876 -1.4704 1.9951
O -0.3743 -2.1654 2.9299
C -0.0596 1.0163 4.4606
C 0.2612 0.7758 -2.7134
N 0.6396 0.7242 -1.4078
C -0.2092 0.1173 -0.4019
H -0.4173 -1.7572 -1.4259
C 0.1685 0.6529 0.9705
O -0.8274 0.3728 -3.0848
H 0.9066 -1.7091 -0.2602
C -1.0348 -2.0201 0.6323
H -0.9477 -3.1032 0.6652
H 2.1028 1.8481 -3.1642
H 1.2075 0.3954 1.1974
H 0.2119 1.3932 5.4150
H -1.7645 0.3461 1.8445
C 1.2746 1.3549 -3.6684
H 0.7708 2.0628 -4.3203
H -2.0749 -1.7633 0.4119
H -1.2336 0.4128 -0.6412
H 1.6646 0.5493 -4.2877
C -0.3751 0.5707 3.3872
C -0.7316 0.0595 2.0708
H 1.5715 1.0028 -1.1574
C -0.1290 -1.4057 -0.4368

Structure: C#C[C@H]1C[C@@H](NC(C)=O)CCC1=O

20
C5H10N2O3
C 2.2645 -1.1176 -1.2552
H 1.1150 0.6172 -1.5974
H 0.6167 -0.6123 1.0089
H -3.3921 -0.0600 -0.7018
H -3.8820 1.2035 0.4147
C -3.4159 0.2228 0.3482
C 1.0321 -0.2732 -0.9714
C 0.1071 1.2830 0.6417
H 0.0739 1.5026 1.7046
O 2.3522 -1.7715 -2.2764
H 0.1703 -0.8370 -1.3338
H 4.0893 -1.5454 -0.4642
C -2.0190 0.2967 0.8840
O -1.6021 -0.3193 1.8350
H -3.9847 -0.5003 0.9209
N 3.2284 -1.0555 -0.3099
H 3.0989 -0.4602 0.4873
N 0.9282 0.1469 0.4177
H 0.4814 2.1329 0.0791
O -1.2623 1.1469 0.1681

Structure: CC(=O)OCNCC(N)=O

29
C10H16O3
H -0.8005 -1.5811 -3.7464
C -0.6354 0.5043 0.7172
H -0.9776 0.8527 3.8590
H 0.1171 0.5381 -1.7553
H 0.1561 -2.9832 -0.4051
H 2.5559 -2.2488 -2.2295
C 0.5154 -1.5750 -2.0165
H -1.3089 -0.4934 -1.5767
C 0.2630 -1.4927 -3.5200
H 2.3948 -0.4951 -2.1088
H -1.4996 4.9781 5.3828
H -1.0754 -3.0089 -1.6719
H 0.6229 -0.5486 -3.9314
H 2.2126 -1.5003 -0.6667
H 0.9266 2.3101 3.1691
O -1.3057 1.3846 0.2433
C -0.6255 3.5365 3.8686
C 2.0096 -1.4452 -1.7350
H 0.7833 -2.3028 -4.0308
C -0.0066 -2.9047 -1.4786
C -0.2388 -0.4215 -1.3789
C -1.0950 4.2976 4.6762
H -0.0832 3.0224 1.9088
H 0.5070 -3.7343 -1.9652
C -0.9516 1.3192 2.8791
O -0.3724 0.3331 2.0151
C -0.0962 2.5777 2.9033
O -0.0296 -0.4665 0.0440
H -1.9620 1.5476 2.5502

Structure: C#CCCOC(=O)OCC(C)(C)C

12
C3H6ClNO
Cl 0.9175 -1.9839 0.3875
C 0.5206 0.7127 -0.0729
H -1.5147 1.1927 -0.9593
H 0.5003 -0.3270 2.0010
O 1.6651 0.6457 -0.8474
N -1.1799 -0.2285 0.6464
H -1.7814 -1.0375 0.6942
H 1.8058 -0.2779 -1.0830
C -0.8659 0.3714 -0.6673
H 0.5070 1.6830 0.4165
C 0.2019 -0.3953 0.9615
H -0.7764 -0.3554 -1.4771

Structure: O[C@H]1CN[C@H]1Cl